**Calculated conformers (gas phase, atoms numbered as in the SMILES, hydrogens last, from a machine-learned potential, ±0.1 kcal/mol)**

O=S(=O)(Nc1ccc(/C=N/O)c(B(O)O)c1)[C@@H]1CCCCN1

conformer: shape | energy above the lowest (kcal/mol)
1: O1-S2-N4-C5 40°; S2-N4-C5-C6 -22°; C7-C8-C9-N10 -177°; C9-N10-O11-H27 -179°; C8-C12-B13-O14 177°; S2 on C17 axial; hydrogen bond O15-H···N10 1.72 Å | 0.00
2: O1-S2-N4-C5 50°; S2-N4-C5-C6 -53°; C7-C8-C9-N10 5°; C9-N10-O11-H27 180°; C8-C12-B13-O14 -38°; S2 on C17 axial | 4.05
3: O1-S2-N4-C5 -171°; S2-N4-C5-C6 126°; C7-C8-C9-N10 -163°; C9-N10-O11-H27 -179°; C8-C12-B13-O14 76°; S2 on C17 equatorial | 5.46
4: O1-S2-N4-C5 168°; S2-N4-C5-C6 47°; C7-C8-C9-N10 10°; C9-N10-O11-H27 -180°; C8-C12-B13-O14 53°; S2 on C17 axial | 6.01
5: O1-S2-N4-C5 -63°; S2-N4-C5-C6 43°; C7-C8-C9-N10 -12°; C9-N10-O11-H27 180°; C8-C12-B13-O14 1°; S2 on C17 equatorial | 6.50

O=S(=O)(Nc1ccc(/C=N\O)c(B(O)O)c1)[C@@H]1CCCCN1

1: O1-S2-N4-C5 173°; S2-N4-C5-C6 65°; C7-C8-C9-N10 44°; C9-N10-O11-H27 178°; C8-C12-B13-O14 27° | 0.00
2: O1-S2-N4-C5 -63°; S2-N4-C5-C6 48°; C7-C8-C9-N10 -45°; C9-N10-O11-H27 -176°; C8-C12-B13-O14 5°; S2 on C17 axial | 0.40
3: O1-S2-N4-C5 -176°; S2-N4-C5-C6 123°; C7-C8-C9-N10 66°; C9-N10-O11-H27 1°; C8-C12-B13-O14 26°; S2 on C17 axial | 4.05
4: O1-S2-N4-C5 -165°; S2-N4-C5-C6 5°; C7-C8-C9-N10 -40°; C9-N10-O11-H27 -177°; C8-C12-B13-O14 -179° | 6.44